## Geometry, computed (gas phase, Å, at the energy minimum)

### C=C[C@H]1CCC[C@@H](C(C)=O)N1, C9H15NO

26
C=C[C@H]1CCC[C@@H](C(C)=O)N1
C 1.768 0.739 -0.005
H 0.530 -0.956 1.864
O -2.945 -0.517 0.762
C 0.562 -1.308 0.831
H 0.339 3.168 0.271
H 2.706 -1.083 0.679
H -0.655 -1.215 -0.918
C 0.372 2.685 -0.700
H 1.877 -1.229 -0.861
H 0.346 2.942 -2.791
N -0.645 0.655 0.095
H -3.130 -2.968 1.273
H 1.817 1.202 0.984
C 0.325 3.411 -1.815
H -1.535 1.020 -0.218
H 2.619 1.097 -0.584
H 0.265 4.490 -1.783
H -1.642 -3.366 0.371
C -1.996 -1.266 0.687
C -2.089 -2.707 1.114
C 0.471 1.194 -0.673
C 1.812 -0.779 0.134
H -1.537 -2.844 2.044
C -0.676 -0.789 0.106
H 0.467 0.821 -1.711
H 0.573 -2.398 0.842

Rotational constants (GHz): 1.840, 0.709, 0.538

### C=C[C@H]1CCC[C@H](C(C)C)N1, C10H19N

30
C=C[C@H]1CCC[C@H](C(C)C)N1
H 0.287 -2.140 0.973
C 0.340 0.525 -3.608
H 1.556 -0.396 2.206
C 1.206 -1.734 0.542
H -2.925 1.301 1.284
H -0.462 1.735 3.046
H 0.796 1.397 -3.161
H 0.777 -2.624 -1.389
H -2.182 1.143 -0.302
C -0.067 -0.503 -2.865
C -0.838 0.726 2.857
H -0.190 1.402 -1.121
C 0.035 -0.599 -1.373
H -1.254 -0.567 1.209
C -1.983 1.384 0.742
H 2.461 -0.009 0.752
H 2.020 -1.371 -1.421
H -0.178 0.023 3.360
H 0.239 0.504 -4.683
C 0.444 0.671 0.681
C 1.492 -0.352 1.120
H 0.789 1.667 0.980
H -1.821 0.647 3.320
N 0.424 0.673 -0.783
H -0.500 -1.372 -3.351
H 2.007 -2.424 0.810
C -0.930 0.467 1.356
C 1.066 -1.657 -0.974
H -0.947 -0.942 -1.004
H -1.661 2.427 0.796

Rotational constants (GHz): 1.638, 0.806, 0.622

### C=C[C@H]1CCC[C@@H](C(C)C)N1, C10H19N

30
C=C[C@H]1CCC[C@@H](C(C)C)N1
H 2.684 -1.096 -0.339
H 0.571 0.863 1.030
C 1.227 -1.151 2.795
H -0.795 -0.331 -3.268
H 0.850 -2.153 0.935
C 2.612 -0.952 0.738
H 1.988 -1.837 3.167
H 1.472 -0.152 3.163
C 1.198 -1.172 1.270
N 0.188 -0.230 -0.751
H 2.957 0.057 0.975
C 0.220 -0.136 0.709
C -0.643 0.791 -1.390
C -0.115 1.610 -3.692
H -3.177 0.503 0.935
H -2.708 1.379 -1.384
H -1.523 -1.338 0.992
H 0.166 2.584 -3.311
H -2.437 -0.362 -1.270
H 1.127 -0.143 -1.117
H 3.306 -1.655 1.200
H -1.220 -0.207 2.312
C -2.157 0.683 0.593
H -1.885 1.691 0.919
C -2.083 0.613 -0.925
H -0.055 1.458 -4.760
C -0.524 0.643 -2.873
H 0.275 -1.447 3.231
C -1.201 -0.320 1.228
H -0.317 1.807 -1.111

Rotational constants (GHz): 1.715, 0.696, 0.524

### C=C[C@H]1CCC[C@@H](C=O)N1, C8H13NO

23
C=C[C@H]1CCC[C@@H](C=O)N1
H -1.163 1.927 -1.014
H 0.760 -1.603 -0.974
H -0.173 -1.370 1.338
H -1.405 -0.475 -0.645
C -0.937 0.132 0.148
H -3.611 -0.490 0.250
H 2.319 0.795 0.039
O 1.986 -2.444 1.597
C 2.167 -1.914 0.530
H -1.627 1.045 2.018
C 1.174 -1.002 -0.138
C -0.366 1.397 -0.492
H 2.608 -0.089 -1.467
C -3.252 0.097 1.086
H -3.970 0.372 1.844
H -0.002 2.045 0.309
H 3.091 -2.101 -0.048
N 0.158 -0.582 0.796
H 1.218 1.988 -1.838
H 0.384 0.515 -2.304
C 0.777 1.070 -1.448
C 1.839 0.221 -0.757
C -1.976 0.466 1.170

Rotational constants (GHz): 1.904, 0.965, 0.679

### C=C[C@H]1CCC[C@@H](F)N1, C7H12FN

21
C=C[C@H]1CCC[C@@H](F)N1
F -0.346 1.881 -1.187
H -2.617 -0.870 0.443
N 0.802 -0.174 -1.179
H -1.704 -1.040 -1.850
H -0.503 -1.346 1.708
C 2.226 0.734 1.908
C -0.305 0.542 -1.680
H -0.193 0.655 -2.757
H -0.526 -2.149 0.139
H 1.633 -1.228 0.386
C -1.623 -0.097 -1.307
H 1.671 0.247 -1.473
H 2.930 -0.088 1.945
C 1.147 0.683 1.128
C 0.829 -0.500 0.254
C -1.693 -0.350 0.193
H -2.429 0.555 -1.639
H 0.465 1.523 1.090
C -0.490 -1.175 0.632
H -1.711 0.604 0.722
H 2.438 1.595 2.525

Rotational constants (GHz): 2.429, 1.383, 1.132

### C=C[C@H]1CCC[C@H](N(C)C)N1, C9H18N2

29
C=C[C@H]1CCC[C@H](N(C)C)N1
H 0.372 -3.095 -0.542
C -0.461 -2.660 -1.088
C 0.191 2.779 0.436
H -0.122 3.105 1.423
C 0.234 -1.350 1.431
H -1.616 1.025 0.095
H -1.224 -1.018 -2.874
H -1.393 -3.131 -0.736
H 2.443 1.263 0.945
C 0.356 3.667 -0.543
C 1.494 0.799 1.217
H -1.796 -1.203 0.706
H 2.318 -1.069 1.915
C -1.440 -0.650 -1.873
C -0.798 -0.816 0.442
N -0.479 -1.214 -0.941
H 0.200 4.723 -0.380
H -0.333 -2.908 -2.140
H 1.244 1.120 2.232
H 0.287 -2.437 1.398
H 0.660 3.354 -1.534
H 1.961 -1.034 0.192
C 1.598 -0.722 1.173
H -2.479 -0.921 -1.624
N -0.849 0.623 0.616
H 0.710 1.101 -0.756
H -0.117 -1.075 2.427
C 0.402 1.307 0.278
H -1.363 0.435 -1.898

Rotational constants (GHz): 1.647, 0.833, 0.639